Computed bonds broken and formed (gas phase, 298.15 K, bond dissociation enthalpies in kcal/mol, machine-learned potential, ±0.4 kcal/mol)

CN1CCCC1 + hydrogen sulfide, S → SN1CCCC1 + methane, C: ΔH 3.8 kcal/mol
  broken: N-C in CN1CCCC1 77.2, S-H in hydrogen sulfide, S 90.9
  formed: N-S in SN1CCCC1 59.6, C-H in methane, C 104.7